Computed forces (±0.2 kcal/mol/Å), one bond to hydrogen stretched or pressed. Atoms in the order of the SMILES, hydrogens last

molecule	bond	relaxed length (Å)	length (Å)	force on H, away from its neighbour (kcal/mol/Å)	energy above the relaxed shape (kcal/mol)
O=C(O)CC1=C[C@H](c2cccs2)C1	C13–H22	1.089	1.003	85.1	3.4